Bond dissociation enthalpies, computed (gas phase, 298.15 K, ±0.6 kcal/mol)

CS(=O)(=O)CC(=O)c1cccc(C#N)c1

{"bond": "C-C", "radicals_formed": "CS(=O)(=O)CC(=O)c1c[c]ccc1 + [C]#N", "bond_dissociation_enthalpy_kcal_per_mol": 132.5}
{"bond": "C-H", "radicals_formed": "CS(=O)(=O)CC(=O)c1cc[c]c(C#N)c1 + hydrogen atom ([H])", "bond_dissociation_enthalpy_kcal_per_mol": 114.8}
{"bond": "C-H", "radicals_formed": "CS(=O)(=O)CC(=O)c1[c]c(C#N)ccc1 + hydrogen atom ([H])", "bond_dissociation_enthalpy_kcal_per_mol": 114.2}
{"bond": "C-H", "radicals_formed": "CS(=O)(=O)CC(=O)c1c[c]cc(C#N)c1 + hydrogen atom ([H])", "bond_dissociation_enthalpy_kcal_per_mol": 113.9}
{"bond": "C-H", "radicals_formed": "CS(=O)(=O)CC(=O)c1[c]ccc(C#N)c1 + hydrogen atom ([H])", "bond_dissociation_enthalpy_kcal_per_mol": 112.7}
{"bond": "C-H", "radicals_formed": "[CH2]S(=O)(=O)CC(=O)c1cccc(C#N)c1 + hydrogen atom ([H])", "bond_dissociation_enthalpy_kcal_per_mol": 104.8}
{"bond": "C-C", "radicals_formed": "CS(=O)(=O)C[C]=O + N#Cc1c[c]ccc1", "bond_dissociation_enthalpy_kcal_per_mol": 100.1}
{"bond": "C-H", "radicals_formed": "CS(=O)(=O)[CH]C(=O)c1cccc(C#N)c1 + hydrogen atom ([H])", "bond_dissociation_enthalpy_kcal_per_mol": 99.4}
{"bond": "C-C", "radicals_formed": "[CH2]S(C)(=O)=O + N#Cc1cccc([C]=O)c1", "bond_dissociation_enthalpy_kcal_per_mol": 86.0}
{"bond": "C-S", "radicals_formed": "methyl radical ([CH3]) + N#Cc1cccc(C(=O)C[S](=O)=O)c1", "bond_dissociation_enthalpy_kcal_per_mol": 74.6}
{"bond": "C-S", "radicals_formed": "C[S](=O)=O + [CH2]C(=O)c1cccc(C#N)c1", "bond_dissociation_enthalpy_kcal_per_mol": 64.3}

N#Cc1cc(C=O)n[nH]1

{"bond": "C-C", "radicals_formed": "[C]#N + O=Cc1c[c][nH]n1", "bond_dissociation_enthalpy_kcal_per_mol": 136.7}
{"bond": "C-H", "radicals_formed": "N#Cc1[c]c(C=O)n[nH]1 + hydrogen atom ([H])", "bond_dissociation_enthalpy_kcal_per_mol": 123.4}
{"bond": "N-H", "radicals_formed": "N#CC1=CC(C=O)=N[N]1 + hydrogen atom ([H])", "bond_dissociation_enthalpy_kcal_per_mol": 110.4}
{"bond": "C-C", "radicals_formed": "N#Cc1c[c]n[nH]1 + formyl radical ([CH]=O)", "bond_dissociation_enthalpy_kcal_per_mol": 103.4}
{"bond": "C-H", "radicals_formed": "N#Cc1cc([C]=O)n[nH]1 + hydrogen atom ([H])", "bond_dissociation_enthalpy_kcal_per_mol": 92.7}

COc1cccc(S(=O)(=O)NCCO)c1

{"bond": "C-H", "radicals_formed": "COc1cc[c]c(S(=O)(=O)NCCO)c1 + hydrogen atom ([H])", "bond_dissociation_enthalpy_kcal_per_mol": 115.3}
{"bond": "C-H", "radicals_formed": "COc1[c]c(S(=O)(=O)NCCO)ccc1 + hydrogen atom ([H])", "bond_dissociation_enthalpy_kcal_per_mol": 114.3}
{"bond": "C-H", "radicals_formed": "COc1[c]ccc(S(=O)(=O)NCCO)c1 + hydrogen atom ([H])", "bond_dissociation_enthalpy_kcal_per_mol": 113.4}
{"bond": "C-H", "radicals_formed": "COc1c[c]cc(S(=O)(=O)NCCO)c1 + hydrogen atom ([H])", "bond_dissociation_enthalpy_kcal_per_mol": 113.0}
{"bond": "O-H", "radicals_formed": "COc1cccc(S(=O)(=O)NCC[O])c1 + hydrogen atom ([H])", "bond_dissociation_enthalpy_kcal_per_mol": 106.2}
{"bond": "C-O", "radicals_formed": "methoxy radical (C[O]) + O=S(=O)(NCCO)c1c[c]ccc1", "bond_dissociation_enthalpy_kcal_per_mol": 102.8}
{"bond": "N-H", "radicals_formed": "COc1cccc(S(=O)(=O)[N]CCO)c1 + hydrogen atom ([H])", "bond_dissociation_enthalpy_kcal_per_mol": 101.7}
{"bond": "C-H", "radicals_formed": "[CH2]Oc1cccc(S(=O)(=O)NCCO)c1 + hydrogen atom ([H])", "bond_dissociation_enthalpy_kcal_per_mol": 99.0}
{"bond": "C-O", "radicals_formed": "[CH2]CNS(=O)(=O)c1cccc(OC)c1 + hydroxyl radical ([OH])", "bond_dissociation_enthalpy_kcal_per_mol": 96.1}
{"bond": "C-H", "radicals_formed": "COc1cccc(S(=O)(=O)NC[CH]O)c1 + hydrogen atom ([H])", "bond_dissociation_enthalpy_kcal_per_mol": 94.9}
{"bond": "C-H", "radicals_formed": "COc1cccc(S(=O)(=O)N[CH]CO)c1 + hydrogen atom ([H])", "bond_dissociation_enthalpy_kcal_per_mol": 94.6}
{"bond": "C-N", "radicals_formed": "COc1cccc(S([NH])(=O)=O)c1 + [CH2]CO", "bond_dissociation_enthalpy_kcal_per_mol": 91.4}
{"bond": "C-S", "radicals_formed": "COc1c[c]ccc1 + O=[S](=O)NCCO", "bond_dissociation_enthalpy_kcal_per_mol": 85.4}
{"bond": "C-C", "radicals_formed": "[CH2]NS(=O)(=O)c1cccc(OC)c1 + [CH2]O", "bond_dissociation_enthalpy_kcal_per_mol": 83.8}
{"bond": "N-S", "radicals_formed": "COc1cccc([S](=O)=O)c1 + [NH]CCO", "bond_dissociation_enthalpy_kcal_per_mol": 74.0}
{"bond": "C-O", "radicals_formed": "methyl radical ([CH3]) + [O]c1cccc(S(=O)(=O)NCCO)c1", "bond_dissociation_enthalpy_kcal_per_mol": 67.3}